# Calculated geometry (gas phase, Å, at the energy minimum)

28
C10H18
C 0.32 -1.47 -0.76
H 1.87 -1.90 -2.21
C -0.05 1.00 -0.44
C 1.65 -1.15 -1.46
H 2.05 1.40 -0.32
C -0.00 -0.37 0.23
H -2.39 -1.47 2.55
H -2.57 1.34 1.37
H -0.48 -1.52 -1.51
C -1.42 -1.49 2.05
H 2.62 0.44 -2.54
H -1.31 1.06 2.55
H -0.65 -1.31 2.81
C 1.28 1.33 -1.09
C -0.56 1.90 0.68
H -0.81 0.94 -1.22
C 1.65 0.24 -2.10
H -1.27 -2.49 1.65
C -1.53 1.01 1.49
H 0.79 -0.34 0.99
H 0.29 2.20 1.31
H 2.46 -1.20 -0.72
H 0.92 0.25 -2.91
C -1.34 -0.43 0.96
H -2.11 -0.64 0.22
H -1.02 2.81 0.30
H 0.38 -2.44 -0.28
H 1.24 2.31 -1.59

Structure: C[C@H]1CC[C@H]2CCCC[C@@H]21